Relaxed molecules: calculated positions (Å); atoms in the order of the SMILES, hydrogens last

atom x y z
C1 -2.17 0.39 -1.57
C2 -1.27 0.68 -0.38
C3 -0.59 -0.61 0.16
B4 0.29 -0.17 1.36
C5 1.75 0.30 1.14
C6 2.66 -0.67 0.47
O7 2.20 0.45 -0.23
H8 -2.65 1.30 -1.94
H9 -2.96 -0.32 -1.29
H10 -1.61 -0.06 -2.39
H11 -0.49 1.39 -0.68
H12 -1.85 1.15 0.41
H13 0.00 -1.03 -0.66
H14 -1.37 -1.32 0.43
H15 -0.14 -0.15 2.48
H16 2.24 0.98 1.82
H17 3.70 -0.66 0.75
H18 2.26 -1.62 0.13

Bonds of each atom but hydrogen, with their lengths:
C1: C2 1.52, H8 1.09, H9 1.10, H10 1.09
C2: C1 1.52, C3 1.56, H11 1.10, H12 1.09
C3: C2 1.56, B4 1.55, H13 1.09, H14 1.09
B4: C3 1.55, C5 1.55, H15 1.20
C5: B4 1.55, C6 1.49, O7 1.45, H16 1.08
C6: C5 1.49, O7 1.40, H17 1.08, H18 1.09
O7: C5 1.45, C6 1.40

SMILES: CCCB[C@H]1CO1


atom x y z
C1 -1.77 1.62 -1.82
C2 -0.45 1.80 -1.81
O3 0.48 1.13 -1.07
C4 -0.02 0.07 -0.24
C5 -0.71 0.68 0.95
C6 -1.45 0.06 1.86
N7 -1.72 -1.37 1.83
O8 -1.74 -1.95 0.76
O9 -1.92 -1.89 2.92
N10 1.06 -0.77 0.17
C11 1.57 -1.58 -0.92
C12 2.13 -0.07 0.87
H13 -2.29 0.89 -1.21
H14 -2.36 2.23 -2.48
H15 0.03 2.54 -2.43
H16 -0.71 -0.53 -0.82
H17 -0.57 1.75 1.09
H18 -1.86 0.52 2.74
H19 0.75 -2.14 -1.37
H20 2.06 -0.99 -1.70
H21 2.29 -2.30 -0.52
H22 2.82 -0.81 1.27
H23 1.72 0.50 1.70
H24 2.68 0.61 0.21

Bonds of each atom but hydrogen, with their lengths:
C1: C2 1.33, H13 1.08, H14 1.08
C2: C1 1.33, O3 1.36, H15 1.08
O3: C2 1.36, C4 1.44
C4: O3 1.44, C5 1.50, N10 1.43, H16 1.08
C5: C4 1.50, C6 1.33, H17 1.09
C6: C5 1.33, N7 1.46, H18 1.07
N7: C6 1.46, O8 1.22, O9 1.22
O8: N7 1.22
O9: N7 1.22
N10: C4 1.43, C11 1.45, C12 1.46
C11: N10 1.45, H19 1.09, H20 1.09, H21 1.09
C12: N10 1.46, H22 1.09, H23 1.09, H24 1.10

Double bonds: C1=C2, C5=C6, N7=O8

SMILES: C=CO[C@H](/C=C\[N+](=O)[O-])N(C)C